Tautomeric equilibria (calculated, gas phase, 298.15 K, ±0.4 kcal/mol)

{"tautomer_a": "C=C1NC([N+](=O)[O-])=CO1", "tautomer_b": "Cc1nc([N+](=O)[O-])co1", "delta_h_a_to_b_kcal_per_mol": -25.0, "delta_g_a_to_b_kcal_per_mol": -25.5, "b_at_equilibrium": ">99"}
{"tautomer_a": "C=C1NC=CO1", "tautomer_b": "Cc1ncco1", "delta_h_a_to_b_kcal_per_mol": -25.9, "delta_g_a_to_b_kcal_per_mol": -26.2, "b_at_equilibrium": ">99"}
{"tautomer_a": "Fc1coc(=S)[nH]1", "tautomer_b": "Fc1coc(S)n1", "delta_h_a_to_b_kcal_per_mol": -2.7, "delta_g_a_to_b_kcal_per_mol": -3.1, "b_at_equilibrium": ">99"}
{"tautomer_a": "N#Cc1coc(=N)[nH]1", "tautomer_b": "N#Cc1coc(N)n1", "delta_h_a_to_b_kcal_per_mol": -11.5, "delta_g_a_to_b_kcal_per_mol": -10.7, "b_at_equilibrium": ">99"}
{"tautomer_a": "N#Cc1coc(=O)[nH]1", "tautomer_b": "N#Cc1coc(O)n1", "delta_h_a_to_b_kcal_per_mol": 8.0, "delta_g_a_to_b_kcal_per_mol": 8.3, "b_at_equilibrium": "<1"}